Tautomers (calculated, isolated molecules, 298.15 K, ±0.016 to 0.04 eV)

tautomer A: tautomer B, ΔH (A to B) (eV), ΔG (A to B) (eV)
C=Cc1cccc(OC=CO)c1: C=Cc1cccc(OCC=O)c1, -0.215, -0.217
O=NCc1cocn1: ON=Cc1cocn1, -0.847, -0.794
C#Cc1nc2cc(C(C)C)ccc2[nH]1: C#Cc1nc2ccc(C(C)C)cc2[nH]1, -0.007, -0.007
CCOC(=O)C(O)=[N+]([O-])O: CCOC(=O)C(O)[N+](=O)[O-], -0.293, -0.336
CCOC(O)=C(O)[N+](=O)[O-]: CCOC(=O)C(O)[N+](=O)[O-], -0.631, -0.668
CCOC(O)C(=O)[N+](=O)[O-]: CCOC(=O)C(O)[N+](=O)[O-], -0.833, -0.820
CN=c1[nH][nH]nc1CCC(C(=O)OC)=C1ONC(P(C)CF)=C1C: CNc1nn[nH]c1CCC(C(=O)OC)c1onc(P(C)CF)c1C, -1.933, -1.892
CNc1n[nH]nc1CCC(C(=O)OC)=C1ONC(P(C)CF)=C1C: CNc1nn[nH]c1CCC(C(=O)OC)c1onc(P(C)CF)c1C, -0.848, -0.823
CNc1nn[nH]c1CCC(C(=O)OC)=C1ON=C(P(C)CF)C1C: CNc1nn[nH]c1CCC(C(=O)OC)c1onc(P(C)CF)c1C, -0.433, -0.445
CNc1nn[nH]c1CCC(C(=O)OC)=C1ONC(P(C)CF)=C1C: CNc1nn[nH]c1CCC(C(=O)OC)c1onc(P(C)CF)c1C, -1.085, -1.051